Torsional profiles, computed (isolated molecules, the rest relaxed at each angle, atoms numbered as in the SMILES, hydrogens last, ±0.1 kcal/mol)

C=C/C=N/S:

| C1-C2-C3-N4 angle (degrees) | torsional energy (kcal/mol) |
| --- | --- |
| 0 | 2.9 |
| 30 | 3.3 |
| 60 | 5.3 |
| 90 | 7.5 |
| 120 | 5.9 |
| 150 | 1.7 |
| 180 | 0.0 |
| 210 | 1.7 |
| 240 | 5.9 |
| 270 | 7.5 |
| 300 | 5.3 |
| 330 | 3.3 |

C[Si](C)(C)C(Cl)Cl:

| C1-Si2-C5-Cl6 angle (degrees) | torsional energy (kcal/mol) |
| --- | --- |
| 0 | 3.5 |
| 30 | 1.6 |
| 60 | 0.0 |
| 90 | 1.5 |
| 120 | 3.4 |
| 150 | 1.5 |
| 180 | 0.0 |
| 210 | 1.5 |
| 240 | 3.4 |
| 270 | 1.5 |
| 300 | 0.0 |
| 330 | 1.6 |

CSC=O:

| C1-S2-C3-O4 angle (degrees) | torsional energy (kcal/mol) |
| --- | --- |
| 0 | 0.0 |
| 30 | 3.1 |
| 60 | 9.6 |
| 90 | 12.7 |
| 120 | 9.6 |
| 150 | 5.0 |
| 180 | 3.2 |
| 210 | 5.0 |
| 240 | 9.6 |
| 270 | 12.7 |
| 300 | 9.6 |
| 330 | 3.1 |

CC(=O)OCC#CC=O:

| C1-C2-O4-C5 angle (degrees) | torsional energy (kcal/mol) |
| --- | --- |
| 0 | 8.4 |
| 30 | 9.5 |
| 60 | 12.5 |
| 90 | 13.4 |
| 120 | 9.2 |
| 150 | 2.7 |
| 180 | 0.0 |
| 210 | 2.7 |
| 240 | 9.2 |
| 270 | 13.4 |
| 300 | 12.5 |
| 330 | 9.5 |